**Tautomers (calculated, isolated molecules, 298.15 K, ±2 kJ/mol)**

tautomer A: tautomer B, ΔH (A to B) (kJ/mol), ΔG (A to B) (kJ/mol)
- CC#CCOC(=O)OCC=O: CC#CCOC(=O)OC=CO, 26.4, 26.9
- CC#CCOC(=O)OCCC(C)=O: C=C(O)CCOC(=O)OCC#CC, 44.2, 50.3
- CC#CCOC(=O)OCCC(C)=O: CC#CCOC(=O)OCC=C(C)O, 38.9, 41.7
- CC(=O)CCOC(=O)OCOC(C)=O: C=C(O)CCOC(=O)OCOC(C)=O, 49.6, 52.4
- CC(=O)CCOC(=O)OCOC(C)=O: C=C(O)CCOC(=O)OCOC(=C)O, 153.4, 159.6
- CC(=O)CCOC(=O)OCOC(C)=O: CC(=O)OCOC(=O)OCC=C(C)O, 23.6, 29.1
- CC(=O)CCOC(=O)OCOC(C)=O: C=C(O)OCOC(=O)OCCC(C)=O, 109.0, 115.7
- CC(=O)COC(=O)OCBr: C=C(O)COC(=O)OCBr, 49.7, 50.1
- CC(=O)COC(=O)OCBr: CC(O)=COC(=O)OCBr, 36.4, 36.5
- CC(=O)COC(=O)OCN(C)C: C=C(O)COC(=O)OCN(C)C, 49.2, 50.1
- CC(=O)COC(=O)OCN(C)C: CC(O)=COC(=O)OCN(C)C, 33.8, 35.3
- CC(=O)COC(=O)OC[Si](C)(C)C: C=C(O)COC(=O)OC[Si](C)(C)C, 41.4, 43.3
- CC(=O)COC(=O)OC[Si](C)(C)C: CC(O)=COC(=O)OC[Si](C)(C)C, 38.8, 38.7